Bonds broken and formed, calculated (gas phase, 298.15 K, bond dissociation enthalpies in kJ/mol, ±2 kJ/mol):

C=CCOC(=O)C(O)C=C + CCl -> C=CC(O)C(=O)OC + C=CCCl
Broken: O-C in C=CCOC(=O)C(O)C=C 323, C-Cl in CCl 350
Formed: O-C in C=CC(O)C(=O)OC 380, C-Cl in C=CCCl 290
ΔH = 673 - 670 = 3 kJ/mol